Bond strengths (calculated, isolated molecules, 298.15 K, machine-learned potential, ±2 kJ/mol):

**Fc1cc(C(F)(F)F)ccn1**

| bond | radicals formed | bond dissociation enthalpy (kJ/mol) |
| --- | --- | --- |
| C-C | Fc1c[c]ccn1 + F[C](F)F | 452.9 |
| C-H | Fc1cc(C(F)(F)F)c[c]n1 + hydrogen atom ([H]) | 458.0 |
| C-H | Fc1cc(C(F)(F)F)[c]cn1 + hydrogen atom ([H]) | 486.1 |
| C-H | Fc1[c]c(C(F)(F)F)ccn1 + hydrogen atom ([H]) | 488.0 |
| C-F | F[C](F)c1ccnc(F)c1 + fluorine atom ([F]) | 493.0 |
| C-F | fluorine atom ([F]) + FC(F)(F)c1c[c]ncc1 | 527.7 |

**Fc1cc(C2CC2)ccn1**

| bond | radicals formed | bond dissociation enthalpy (kJ/mol) |
| --- | --- | --- |
| C-H | Fc1cc([C]2CC2)ccn1 + hydrogen atom ([H]) | 414.3 |
| C-H | Fc1cc(C2[CH]C2)ccn1 + hydrogen atom ([H]) | 454.4 |
| C-H | Fc1cc(C2CC2)c[c]n1 + hydrogen atom ([H]) | 454.6 |
| C-C | Fc1c[c]ccn1 + [CH]1CC1 | 477.2 |
| C-H | Fc1cc(C2CC2)[c]cn1 + hydrogen atom ([H]) | 477.4 |
| C-H | Fc1[c]c(C2CC2)ccn1 + hydrogen atom ([H]) | 479.3 |
| C-F | fluorine atom ([F]) + [c]1cc(C2CC2)ccn1 | 529.4 |

**Fc1cc(Cc2ccccc2)ccn1**

| bond | radicals formed | bond dissociation enthalpy (kJ/mol) |
| --- | --- | --- |
| C-H | Fc1cc([CH]c2ccccc2)ccn1 + hydrogen atom ([H]) | 349.7 |
| C-C | Fc1c[c]ccn1 + benzyl radical ([CH2]c1ccccc1) | 383.2 |
| C-C | [CH2]c1ccnc(F)c1 + phenyl radical ([c]1ccccc1) | 384.1 |
| C-H | Fc1cc(Cc2ccccc2)c[c]n1 + hydrogen atom ([H]) | 454.8 |
| C-H | Fc1cc(Cc2[c]cccc2)ccn1 + hydrogen atom ([H]) | 471.6 |
| C-H | Fc1cc(Cc2c[c]ccc2)ccn1 + hydrogen atom ([H]) | 471.7 |
| C-H | Fc1cc(Cc2cc[c]cc2)ccn1 + hydrogen atom ([H]) | 473.0 |
| C-H | Fc1[c]c(Cc2ccccc2)ccn1 + hydrogen atom ([H]) | 481.0 |
| C-H | Fc1cc(Cc2ccccc2)[c]cn1 + hydrogen atom ([H]) | 481.4 |
| C-F | fluorine atom ([F]) + [c]1cc(Cc2ccccc2)ccn1 | 528.9 |

**Fc1cc(S)ccn1**

| bond | radicals formed | bond dissociation enthalpy (kJ/mol) |
| --- | --- | --- |
| S-H | Fc1cc([S])ccn1 + hydrogen atom ([H]) | 354.7 |
| C-S | Fc1c[c]ccn1 + sulfanyl radical ([SH]) | 369.7 |
| C-H | Fc1cc(S)c[c]n1 + hydrogen atom ([H]) | 455.0 |
| C-H | Fc1[c]c(S)ccn1 + hydrogen atom ([H]) | 481.8 |
| C-H | Fc1cc(S)[c]cn1 + hydrogen atom ([H]) | 483.1 |
| C-F | fluorine atom ([F]) + Sc1c[c]ncc1 | 527.6 |

**Fc1ccnc(C(F)(F)F)c1**

| bond | radicals formed | bond dissociation enthalpy (kJ/mol) |
| --- | --- | --- |
| C-C | Fc1c[c]ncc1 + F[C](F)F | 434.7 |
| C-H | Fc1c[c]nc(C(F)(F)F)c1 + hydrogen atom ([H]) | 455.1 |
| C-H | Fc1[c]cnc(C(F)(F)F)c1 + hydrogen atom ([H]) | 487.4 |
| C-H | Fc1[c]c(C(F)(F)F)ncc1 + hydrogen atom ([H]) | 490.1 |
| C-F | F[C](F)c1cc(F)ccn1 + fluorine atom ([F]) | 496.9 |
| C-F | fluorine atom ([F]) + FC(F)(F)c1c[c]ccn1 | 527.9 |

**Fc1ccnc(Cc2ccccc2)c1**

| bond | radicals formed | bond dissociation enthalpy (kJ/mol) |
| --- | --- | --- |
| C-H | Fc1ccnc([CH]c2ccccc2)c1 + hydrogen atom ([H]) | 343.5 |
| C-C | Fc1c[c]ncc1 + benzyl radical ([CH2]c1ccccc1) | 367.7 |
| C-C | [CH2]c1cc(F)ccn1 + phenyl radical ([c]1ccccc1) | 385.7 |
| C-H | Fc1c[c]nc(Cc2ccccc2)c1 + hydrogen atom ([H]) | 450.4 |
| C-H | Fc1ccnc(Cc2[c]cccc2)c1 + hydrogen atom ([H]) | 470.7 |
| C-H | Fc1ccnc(Cc2c[c]ccc2)c1 + hydrogen atom ([H]) | 470.9 |
| C-H | Fc1ccnc(Cc2cc[c]cc2)c1 + hydrogen atom ([H]) | 472.3 |
| C-H | Fc1[c]c(Cc2ccccc2)ncc1 + hydrogen atom ([H]) | 483.0 |
| C-H | Fc1[c]cnc(Cc2ccccc2)c1 + hydrogen atom ([H]) | 485.7 |
| C-F | fluorine atom ([F]) + [c]1ccnc(Cc2ccccc2)c1 | 528.4 |

**Fc1ccnc(F)c1**

| bond | radicals formed | bond dissociation enthalpy (kJ/mol) |
| --- | --- | --- |
| C-H | Fc1c[c]nc(F)c1 + hydrogen atom ([H]) | 456.8 |
| C-H | Fc1[c]cnc(F)c1 + hydrogen atom ([H]) | 490.3 |
| C-H | Fc1[c]c(F)ncc1 + hydrogen atom ([H]) | 492.4 |
| C-F | Fc1c[c]ncc1 + fluorine atom ([F]) | 527.8 |
| C-F | fluorine atom ([F]) + Fc1c[c]ccn1 | 529.0 |

**N#Cc1cc(C(=O)O)ccn1**

| bond | radicals formed | bond dissociation enthalpy (kJ/mol) |
| --- | --- | --- |
| C-C | N#Cc1c[c]ccn1 + O=[C]O | 437.1 |
| C-H | N#Cc1cc(C(=O)O)c[c]n1 + hydrogen atom ([H]) | 455.5 |
| C-O | N#Cc1cc([C]=O)ccn1 + hydroxyl radical ([OH]) | 464.4 |
| O-H | N#Cc1cc(C([O])=O)ccn1 + hydrogen atom ([H]) | 466.7 |
| C-H | N#Cc1cc(C(=O)O)[c]cn1 + hydrogen atom ([H]) | 482.7 |
| C-H | N#Cc1[c]c(C(=O)O)ccn1 + hydrogen atom ([H]) | 484.9 |
| C-C | [C]#N + O=C(O)c1c[c]ncc1 | 525.0 |